**Electron affinities of radicals (calculated, gas phase, 298.15 K, ±0.02 eV)**

radical: anion, electron affinity (eV)
[O]Cc1nccc([N+](=O)[O-])n1: O=[N+]([O-])c1ccnc(C[O-])n1, 2.576
O=[N+]([O-])c1ccnc([S])n1: O=[N+]([O-])c1ccnc([S-])n1, 3.354